Calculated enthalpies of isomers (gas phase, 298.15 K):

C8H15FO2 (±0.2 kcal/mol)

| isomer | ΔH relative to the lowest isomer listed (kcal/mol) |
| --- | --- |
| O[C@H](CCF)[C@H](O)C1CCC1 | 0.0 |
| O[C@@H](C1CCC1)[C@H](O)CCF | 1.1 |

C4H8BrFO (±0.3 kcal/mol)

| isomer | ΔH relative to the lowest isomer listed (kcal/mol) |
| --- | --- |
| OCC[C@H](Br)CF | 0.0 |
| OCCC[C@H](F)Br | 0.1 |
| CO[C@H](Br)CCF | 5.6 |
| COCC[C@H](F)Br | 9.2 |
| COC[C@H](F)CBr | 9.7 |

C7H11NO4 (±0.5 kcal/mol)

| isomer | ΔH relative to the lowest isomer listed (kcal/mol) |
| --- | --- |
| CN(/C=C/CC(=O)O)CC(=O)O | 0.0 |
| CC(=O)N/C=C\OCOC(C)=O | 5.6 |
| CC(=O)NCO/C=C\OC(C)=O | 11.5 |

C4H8BNO4Si (±0.2 kcal/mol)

| isomer | ΔH relative to the lowest isomer listed (kcal/mol) |
| --- | --- |
| O=C1NC(=O)[C@H](B(O)O)[C@H]1[SiH3] | 0.0 |
| O=C1NC(=O)[C@@H](B(O)O)[C@H]1[SiH3] | 1.4 |

C7H7NO (±0.19 kcal/mol)

| isomer | ΔH relative to the lowest isomer listed (kcal/mol) |
| --- | --- |
| C#CC(=C)/C=C/C(N)=O | 0.0 |
| C#CC(=C)/C=C\C(N)=O | 6.9 |

C6H6BrF3 (±0.2 kcal/mol)

| isomer | ΔH relative to the lowest isomer listed (kcal/mol) |
| --- | --- |
| FC(F)(F)[C@H]1C[C@@H]1/C=C\Br | 0.0 |
| FC(F)(F)[C@H]1C[C@@H]1/C=C/Br | 1.4 |
| FC(F)(F)[C@H]1C[C@H]1/C=C\Br | 1.5 |
| FC(F)(F)[C@H]1C[C@H]1/C=C/Br | 2.4 |